**Bond lengths and angles, computed (isolated molecules, atoms numbered as in the SMILES, hydrogens last)**

**C=Cn1ccc(C(=O)c2ncn(C#C/N=N\c3ccccc3)n2)n1**

bond	length (Å)
C1=C2	1.329
C2-N3	1.406
N3:C4	1.365
C4:C5	1.369
C5:C6	1.413
C6-C7	1.473
C7=O8	1.213
C7-C9	1.493
C9:N10	1.373
N10:C11	1.302
C11:N12	1.365
N12-C13	1.344
C13#C14	1.214
C14-N15	1.350
N15=N16	1.260
N16-C17	1.423
C17:C18	1.395
C18:C19	1.387
C19:C20	1.392
C20:C21	1.391
C21:C22	1.389
N12:N23	1.366
C6:N24	1.333
N24:N3	1.336
N23:C9	1.317
C22:C17	1.396

angle	value (degrees)
C1-C2-N3	123.6
C2-N3-C4	126.2
C2-N3-N24	121.3
C4-N3-N24	112.5
N3-C4-C5	106.9
C4-C5-C6	104.1
C5-C6-C7	125.4
C5-C6-N24	111.9
C7-C6-N24	122.7
C6-C7-O8	120.8
C6-C7-C9	119.5
O8-C7-C9	119.7
C7-C9-N10	121.5
C7-C9-N23	123.1

**C=C[C@H](O)O/C=C/C(C)=O**

bond	length (Å)
C1=C2	1.330
C2-C3	1.498
C3-O4	1.388
C3-O5	1.428
O5-C6	1.349
C6=C7	1.337
C7-C8	1.475
C8-C9	1.507
C8=O10	1.218

angle	value (degrees)
C1-C2-C3	123.3
C2-C3-O4	114.4
C2-C3-O5	105.6
O4-C3-O5	111.4
C3-O5-C6	114.5
O5-C6-C7	121.9
C6-C7-C8	119.5
C7-C8-C9	115.8
C7-C8-O10	122.6
C9-C8-O10	121.5

**CO[C@H](O)/C=C/C(=O)c1ccc(Cl)cc1**

bond	length (Å)
C1-O2	1.418
O2-C3	1.394
C3-O4	1.409
C3-C5	1.497
C5=C6	1.334
C6-C7	1.488
C7=O8	1.218
C7-C9	1.493
C9:C10	1.395
C10:C11	1.390
C11:C12	1.387
C12-Cl13	1.728
C12:C14	1.391
C14:C15	1.385
C15:C9	1.397

angle	value (degrees)
C1-O2-C3	112.5
O2-C3-O4	112.4
O2-C3-C5	109.2
O4-C3-C5	110.5
C3-C5-C6	124.3
C5-C6-C7	120.2
C6-C7-O8	121.2
C6-C7-C9	118.5
O8-C7-C9	120.3
C7-C9-C10	122.8
C7-C9-C15	118.0
C10-C9-C15	119.2
C9-C10-C11	120.6
C10-C11-C12	119.1

**Nc1ccc(N(OC(F)(F)F)C(=O)O)cc1**

bond	length (Å)
N1-C2	1.390
C2:C3	1.397
C3:C4	1.387
C4:C5	1.386
C5-N6	1.431
N6-O7	1.423
O7-C8	1.365
C8-F9	1.329
C8-F10	1.324
C8-F11	1.319
N6-C12	1.391
C12=O13	1.202
C12-O14	1.339
C5:C15	1.390
C15:C16	1.384
C16:C2	1.399

angle	value (degrees)
N1-C2-C3	120.6
N1-C2-C16	120.3
C3-C2-C16	119.1
C2-C3-C4	120.4
C3-C4-C5	119.9
C4-C5-N6	119.0
C4-C5-C15	120.2
N6-C5-C15	120.7
C5-N6-O7	112.1
C5-N6-C12	118.0
O7-N6-C12	113.0
N6-O7-C8	109.6
O7-C8-F9	112.3
O7-C8-F10	112.7